## Reaction energies, computed (isolated molecules, 298.15 K, ±0.03 eV)

reaction: type; heat of reaction (eV); Gibbs energy of reaction (eV)
- CC(C)(Cl)C1CCOCN1 + hydrogen chloride (Cl) → CC(C)C1CCOCN1 + chlorine (ClCl): reverse of the chlorination of a saturated carbon; 1.467; 1.416
- COc1nc(Br)c([N+](=O)[O-])o1 + water (O) → COc1nc(Br)co1 + nitric acid (O[N+](=O)[O-]): reverse of the nitration of the aromatic ring with nitric acid; 0.921; 0.867